## Computed bonds broken and formed (gas phase, 298.15 K, bond dissociation enthalpies in kcal/mol, from a machine-learned potential, ±0.6 kcal/mol)

CS(=O)(=O)c1cccc(NC(=O)CF)c1 + chloromethane, CCl -> dimethyl sulfone, CS(C)(=O)=O + O=C(CF)Nc1cccc(Cl)c1: ΔH -2.5 kcal/mol
  broken: S-C in CS(=O)(=O)c1cccc(NC(=O)CF)c1 82.8, C-Cl in chloromethane, CCl 83.6
  formed: S-C in dimethyl sulfone, CS(C)(=O)=O 72.3, C-Cl in O=C(CF)Nc1cccc(Cl)c1 96.6